## Calculated bond dissociation enthalpies (isolated molecules, 298.15 K, ±2 kJ/mol)

### NCC1C(=O)NC(=O)C1C=O

bond  radicals formed                                  bond dissociation enthalpy (kJ/mol)
N-H   NCC1C(=O)[N]C(=O)C1C=O + hydrogen atom ([H])     512
N-H   [NH]CC1C(=O)NC(=O)C1C=O + hydrogen atom ([H])    428
C-H   NC[C]1C(=O)NC(=O)C1C=O + hydrogen atom ([H])     392
C-H   N[CH]C1C(=O)NC(=O)C1C=O + hydrogen atom ([H])    388
C-H   NCC1C(=O)NC(=O)C1[C]=O + hydrogen atom ([H])     385
C-H   NCC1[C](C=O)C(=O)NC1=O + hydrogen atom ([H])     373
C-N   amino radical ([NH2]) + [CH2]C1C(=O)NC(=O)C1C=O  372
C-C   [CH2]N + O=CC1[CH]C(=O)NC1=O                     342
C-C   NCC1[CH]C(=O)NC1=O + formyl radical ([CH]=O)     330

### CC(=O)C(C)C#N

bond  radicals formed                          bond dissociation enthalpy (kJ/mol)
C-C   C[CH]C(C)=O + [C]#N                      457
C-H   [CH2]C(C#N)C(C)=O + hydrogen atom ([H])  431
C-H   [CH2]C(=O)C(C)C#N + hydrogen atom ([H])  402
C-C   methyl radical ([CH3]) + CC([C]=O)C#N    366
C-H   C[C](C#N)C(C)=O + hydrogen atom ([H])    354
C-C   CC(=O)[CH]C#N + methyl radical ([CH3])   329
C-C   acetyl radical (C[C]=O) + C[CH]C#N       306

### FC(F)(F)NC(=S)Nc1ccc(Cl)cc1

bond  radicals formed                                      bond dissociation enthalpy (kJ/mol)
C-F   fluorine atom ([F]) + F[C](F)NC(=S)Nc1ccc(Cl)cc1     518
C-H   FC(F)(F)NC(=S)Nc1c[c]c(Cl)cc1 + hydrogen atom ([H])  481
C-H   FC(F)(F)NC(=S)Nc1[c]cc(Cl)cc1 + hydrogen atom ([H])  476
C-Cl  FC(F)(F)NC(=S)Nc1cc[c]cc1 + chlorine atom ([Cl])     406
C-N   [NH]C(=S)NC(F)(F)F + Clc1cc[c]cc1                    392
N-H   FC(F)(F)[N]C(=S)Nc1ccc(Cl)cc1 + hydrogen atom ([H])  391
N-H   FC(F)(F)NC(=S)[N]c1ccc(Cl)cc1 + hydrogen atom ([H])  374
C-N   [NH]C(F)(F)F + S=[C]Nc1ccc(Cl)cc1                    368
C-N   F[C](F)F + [NH]C(=S)Nc1ccc(Cl)cc1                    365
C-N   FC(F)(F)N[C]=S + [NH]c1ccc(Cl)cc1                    322